Computed positions (Å) and forces (kcal/mol/Å, ±0.2), distorted molecules. Atoms in the order of the SMILES, hydrogens last

CC(=O)C[C@H](C=O)/C=C/N

Energy above the relaxed shape: 8.6 kcal/mol

C1: at (0.512, 2.678, 2.167); force (7.2, 18.0, -30.6)
C2: at (-0.319, 1.625, 1.506); force (-58.3, 0.8, 11.9)
O3: at (-1.475, 1.347, 1.876); force (48.1, 10.9, -10.7)
C4: at (0.261, 0.970, 0.292); force (-21.6, 13.8, -35.8)
C5: at (-0.257, -0.423, 0.092); force (-30.5, -21.0, 4.5)
C6: at (0.179, -1.331, 1.263); force (-54.2, 2.3, -61.9)
O7: at (0.903, -0.956, 2.099); force (52.3, 20.0, 59.5)
C8: at (0.161, -1.064, -1.176); force (20.5, -25.0, -36.8)
C9: at (-0.650, -1.679, -2.086); force (-13.7, 25.9, 38.6)
N10: at (-0.297, -2.368, -3.223); force (30.6, -2.5, 18.2)
H11: at (-0.053, 3.288, 2.852); force (-4.0, -3.1, 8.5)
H12: at (1.340, 2.165, 2.635); force (7.4, 2.1, 6.2)
H13: at (0.922, 3.373, 1.371); force (-6.1, -19.9, 18.6)
H14: at (-0.038, 1.577, -0.640); force (11.0, -14.2, 32.4)
H15: at (1.320, 0.952, 0.347); force (25.4, 4.0, 0.2)
H16: at (-1.366, -0.383, 0.075); force (10.4, -3.1, 7.5)
H17: at (-0.246, -2.337, 1.258); force (-2.1, -9.9, -2.0)
H18: at (1.256, -1.134, -1.339); force (-14.3, 3.0, -0.4)
H19: at (-1.740, -1.648, -1.884); force (15.8, -1.2, -6.0)
H20: at (-0.949, -2.309, -3.958); force (-11.1, 0.7, -19.4)
H21: at (0.677, -2.252, -3.493); force (-12.5, -1.9, -2.3)

N#Cc1ccc(CC(=O)/N=C\C=O)cc1

Energy above the relaxed shape: 250.0 kcal/mol

N1: at (2.411, 4.419, 0.349); force (-62.6, -196.3, -63.5)
C2: at (1.989, 3.211, -0.015); force (231.4, 597.1, 138.1)
C3: at (1.488, 2.185, -0.215); force (-165.1, -457.3, -60.9)
C4: at (2.175, 0.998, 0.455); force (-130.5, 12.1, -132.4)
C5: at (1.703, -0.279, -0.040); force (55.9, -51.2, 81.4)
C6: at (0.646, -0.656, -0.772); force (-89.2, 122.6, -59.0)
C7: at (-0.027, -1.976, -0.906); force (48.9, 26.3, 66.8)
C8: at (-1.006, -2.270, 0.242); force (47.1, 103.3, -117.9)
O9: at (-0.658, -3.065, 0.961); force (23.7, -149.6, 153.5)
N10: at (-2.140, -1.596, 0.211); force (238.5, -477.6, -288.6)
C11: at (-2.688, -0.802, 0.618); force (-225.3, 490.4, 323.8)
C12: at (-1.844, 0.029, 1.739); force (42.3, 131.0, 35.8)
O13: at (-2.217, 1.170, 2.190); force (20.0, -109.5, -37.8)
C14: at (-0.189, 0.709, -1.368); force (16.0, -176.0, -11.6)
C15: at (0.307, 1.899, -1.131); force (60.1, 1.3, 54.6)
H16: at (2.954, 1.144, 1.077); force (54.4, 6.7, 43.2)
H17: at (2.164, -1.197, 0.463); force (-1.3, 30.5, -13.4)
H18: at (0.675, -2.782, -0.965); force (15.1, -10.3, 18.3)
H19: at (-0.608, -2.201, -1.665); force (-58.9, 7.5, -109.0)
H20: at (-3.593, -0.272, 0.596); force (-45.8, -0.9, -24.2)
H21: at (-0.547, -0.151, 1.864); force (-81.2, -7.8, -9.0)
H22: at (-0.992, 0.278, -2.121); force (31.6, 44.1, 38.1)
H23: at (-0.190, 2.686, -1.523); force (-24.9, 63.4, -26.3)

Nc1ccc(CC(=O)OC(=O)C[SiH3])cc1

Energy above the relaxed shape: 60.0 kcal/mol

N1: at (-3.210, -1.384, 1.620); force (0.4, 0.6, -0.7)
C2: at (-2.002, -0.706, 1.458); force (-0.2, -1.0, 0.8)
C3: at (-1.959, 0.536, 0.827); force (-0.1, 0.5, -0.1)
C4: at (-0.760, 1.229, 0.714); force (0.8, 1.4, -0.9)
C5: at (0.422, 0.711, 1.235); force (-0.9, -3.2, -1.3)
C6: at (1.721, 1.470, 1.140); force (18.7, -4.7, 6.9)
C7: at (2.782, 0.729, 0.365); force (159.3, -46.2, 32.4)
O8: at (4.216, 0.434, 0.870); force (-206.9, 41.0, -73.3)
O9: at (2.405, 0.166, -0.857); force (31.8, 3.5, 41.6)
C10: at (1.605, 0.838, -1.739); force (-8.2, 12.4, -8.0)
O11: at (1.357, 2.010, -1.654); force (1.5, -5.0, 0.7)
C12: at (1.120, -0.086, -2.802); force (1.7, -0.4, 2.4)
Si13: at (-0.502, -0.936, -2.334); force (-1.1, -0.9, -0.1)
C14: at (0.373, -0.532, 1.868); force (0.2, -1.1, 0.7)
C15: at (-0.817, -1.233, 1.981); force (0.1, 1.0, -0.5)
H16: at (-3.916, -1.144, 0.944); force (-0.1, 0.0, 0.2)
H17: at (-3.121, -2.380, 1.723); force (0.1, -0.2, 0.2)
H18: at (-2.867, 0.959, 0.417); force (0.2, 0.1, 0.1)
H19: at (-0.744, 2.186, 0.208); force (-0.1, -0.4, 0.1)
H20: at (1.560, 2.431, 0.660); force (1.2, 1.0, -1.5)
H21: at (2.151, 1.641, 2.126); force (-0.3, 0.9, -0.1)
H22: at (1.863, -0.861, -2.984); force (0.2, -0.3, -0.2)
H23: at (0.955, 0.489, -3.711); force (0.3, 0.2, 0.6)
H24: at (-1.593, 0.052, -2.311); force (0.1, 0.2, 0.0)
H25: at (-0.375, -1.593, -1.023); force (0.2, 0.1, 0.0)
H26: at (-0.780, -1.943, -3.377); force (0.3, 0.3, 0.1)
H27: at (1.278, -0.958, 2.281); force (0.5, 0.0, -0.1)
H28: at (-0.834, -2.193, 2.480); force (0.1, 0.1, 0.1)

COC(=O)[C@H](N)CN

Energy above the relaxed shape: 25.5 kcal/mol

C1: at (1.924, -0.606, 2.221); force (42.5, -29.6, 48.0)
O2: at (1.573, -0.721, 0.928); force (-110.0, 95.5, -72.3)
C3: at (0.477, 0.437, 0.714); force (26.8, -25.5, 8.8)
O4: at (0.137, 1.204, 1.580); force (23.7, -35.9, -19.8)
C5: at (-0.111, 0.397, -0.682); force (6.7, -5.9, -1.0)
N6: at (-0.743, 1.643, -1.071); force (1.3, 0.7, 3.2)
C7: at (-1.153, -0.735, -0.738); force (-0.2, -3.0, 0.9)
N8: at (-1.748, -0.932, -2.045); force (1.2, 1.7, -0.2)
H9: at (2.636, -1.423, 2.201); force (12.7, -1.8, 31.6)
H10: at (2.415, 0.327, 2.484); force (0.8, 4.1, -0.8)
H11: at (1.128, -0.804, 2.933); force (-3.8, -0.3, 0.9)
H12: at (0.688, 0.163, -1.387); force (-0.1, -0.4, 1.4)
H13: at (-0.046, 2.343, -1.287); force (0.1, 0.0, -0.3)
H14: at (-1.264, 2.004, -0.279); force (-1.1, 0.3, -1.4)
H15: at (-1.946, -0.491, -0.028); force (-0.3, 0.1, 0.3)
H16: at (-0.695, -1.667, -0.408); force (0.1, 0.6, 0.4)
H17: at (-1.060, -1.302, -2.689); force (-0.3, -0.3, 0.3)
H18: at (-2.030, -0.030, -2.410); force (-0.3, -0.5, 0.0)

CC(C)(C)[SiH2]OCc1ccc(N)cc1

Energy above the relaxed shape: 264.7 kcal/mol

C1: at (-0.037, 3.488, -0.077); force (23.6, 225.6, 63.1)
C2: at (0.377, 2.219, -0.085); force (35.7, -213.6, -97.8)
C3: at (-0.121, 1.258, 1.053); force (29.3, 96.0, -33.4)
C4: at (1.912, 1.996, -0.323); force (49.0, -14.4, -24.2)
Si5: at (-0.256, 1.655, -2.001); force (-17.7, -212.8, 180.8)
O6: at (0.256, -0.072, -2.275); force (28.6, 54.0, -22.4)
C7: at (-0.491, -1.265, -2.385); force (-149.9, 204.5, 246.6)
C8: at (-0.673, -1.784, -0.910); force (328.5, -40.5, -185.9)
C9: at (0.706, -2.197, -0.480); force (3.2, -36.3, 82.6)
C10: at (0.933, -2.676, 0.867); force (-329.8, 66.4, -139.9)
C11: at (-0.420, -2.677, 1.636); force (133.8, -40.1, 45.9)
N12: at (-0.224, -2.967, 3.121); force (10.9, -42.6, -50.0)
C13: at (-1.642, -2.325, 1.110); force (111.3, -55.5, 144.2)
C14: at (-1.491, -1.696, -0.012); force (-174.7, 31.3, 15.7)
H15: at (0.409, 4.073, 0.947); force (0.2, -22.1, -50.4)
H16: at (-0.969, 3.925, 0.171); force (-47.6, -27.6, -4.8)
H17: at (0.258, 4.143, -0.944); force (6.8, -14.7, 17.1)
H18: at (0.301, 1.677, 1.956); force (-10.8, -1.1, 14.2)
H19: at (0.201, 0.323, 0.900); force (38.5, -79.1, -11.8)
H20: at (-1.144, 1.197, 0.948); force (-55.5, 7.1, 15.6)
H21: at (2.469, 0.964, -0.408); force (-55.4, 21.1, -8.1)
H22: at (2.441, 2.517, -1.308); force (-32.3, -8.8, 69.5)
H23: at (2.274, 2.154, 0.685); force (27.6, 36.1, 2.4)
H24: at (-0.048, 2.529, -2.850); force (38.8, 116.8, -125.2)
H25: at (-1.622, 1.330, -1.743); force (-31.9, 7.5, -7.3)
H26: at (-1.578, -0.917, -2.519); force (14.4, -1.8, -5.9)
H27: at (-0.468, -1.804, -3.117); force (52.7, -148.8, -180.8)
H28: at (1.651, -2.175, -0.999); force (-9.1, 9.3, -25.3)
H29: at (1.736, -2.744, 1.293); force (200.8, -27.3, 104.3)
H30: at (-1.120, -3.392, 3.334); force (0.3, -1.8, 18.1)
H31: at (0.513, -3.773, 3.296); force (-44.7, 50.7, -18.7)
H32: at (-2.230, -2.213, 1.949); force (-63.5, 12.0, 15.2)
H33: at (-2.378, -1.538, -0.406); force (-111.0, 50.4, -43.6)

C=CCO/C=C\CCO

Energy above the relaxed shape: 3.6 kcal/mol

C1: at (0.963, 1.521, -2.173); force (29.6, 14.8, -0.3)
C2: at (-0.112, 0.915, -2.612); force (-14.9, 7.2, -27.2)
C3: at (-0.973, 0.043, -1.808); force (-44.7, -15.5, -20.1)
O4: at (-0.526, -0.055, -0.495); force (1.7, -7.7, 18.7)
C5: at (-1.298, -0.878, 0.299); force (6.3, -3.9, -5.1)
C6: at (-0.937, -1.288, 1.513); force (26.7, 25.3, -0.4)
C7: at (0.315, -0.940, 2.319); force (-29.9, -7.0, 11.0)
C8: at (1.327, -0.031, 1.695); force (12.5, 11.3, 3.0)
O9: at (0.890, 1.298, 1.500); force (-19.4, 0.8, -14.3)
H10: at (1.542, 2.174, -2.834); force (-5.2, -6.5, 8.5)
H11: at (1.319, 1.350, -1.172); force (3.3, 3.6, 3.4)
H12: at (-0.440, 1.101, -3.644); force (0.3, -5.4, 11.0)
H13: at (-2.034, 0.448, -1.814); force (22.6, -8.7, -1.2)
H14: at (-1.030, -0.966, -2.301); force (1.5, 14.1, 11.6)
H15: at (-2.217, -1.229, -0.154); force (-1.5, 3.2, -0.8)
H16: at (-1.652, -1.869, 2.030); force (-14.5, -14.3, 7.9)
H17: at (0.781, -1.892, 2.576); force (4.9, -0.7, -0.1)
H18: at (-0.028, -0.518, 3.287); force (4.5, -2.2, -10.8)
H19: at (1.668, -0.458, 0.761); force (5.0, -3.0, -6.8)
H20: at (2.184, 0.086, 2.362); force (-0.2, -7.1, -0.7)
H21: at (0.223, 1.262, 0.786); force (11.6, 1.7, 12.4)